## Calculated geometry (isolated molecules, Å, at the energy minimum)

34
C12H16N2O4
C 1.190 1.676 2.411
O -1.999 -0.291 -2.042
C -1.881 -2.743 -1.991
H 1.623 -2.759 0.024
H 2.149 3.589 2.721
O -2.031 -1.503 0.487
N 0.194 -1.478 0.873
C 0.031 -0.510 1.941
N 1.658 4.775 0.404
C 0.127 1.379 0.269
C 0.513 2.658 -0.105
H 0.261 3.063 -1.072
H 0.613 -0.834 2.805
C -0.657 -2.686 -1.089
H -2.473 -0.466 -1.221
C -2.053 -1.478 -2.819
H -0.437 0.775 -0.430
H 1.457 1.290 3.386
C 0.463 0.878 1.529
H 0.195 -2.289 -1.642
H -1.242 -1.395 -3.544
C 1.556 -1.771 0.466
H -0.379 -3.690 -0.757
H 2.188 -1.756 1.353
C 1.582 2.959 2.054
H -2.768 -2.915 -1.382
C -0.899 -1.839 0.150
H -2.992 -1.531 -3.376
C 1.237 3.425 0.797
O 2.286 5.433 1.221
H -1.022 -0.511 2.214
H 1.941 -1.033 -0.240
O 1.357 5.160 -0.716
H -1.788 -3.585 -2.679

Structure: CN(Cc1ccc([N+](=O)[O-])cc1)C(=O)CCCO

30
C14H12F3N
H -0.473 -0.839 2.411
H -1.076 -2.846 -1.311
H -1.803 3.110 1.277
H 0.177 0.035 -0.971
H 1.559 4.079 -1.203
C -0.571 -2.776 -0.356
C 0.753 -2.574 2.073
H -2.050 -0.700 -0.942
F 2.626 2.570 -2.736
C 0.867 3.355 -0.803
C 0.954 2.021 -1.166
C 0.410 -3.703 -0.022
C -0.902 -1.747 0.523
F 1.581 0.707 -3.016
C -1.027 2.803 0.587
C 1.076 -3.603 1.195
F 3.011 0.908 -1.424
N -1.832 0.538 0.753
H 1.274 -2.486 3.016
H 1.846 -4.316 1.452
C -0.140 3.736 0.083
H -2.684 0.955 1.084
C 0.068 1.067 -0.671
H -0.233 4.772 0.376
C -0.231 -1.651 1.739
C -1.995 -0.769 0.151
C 2.043 1.557 -2.088
C -0.939 1.453 0.214
H -2.953 -1.161 0.494
H 0.663 -4.493 -0.715

Structure: FC(F)(F)c1cccc(NCc2ccccc2)c1

30
C11H18O
H 2.717 -2.462 -2.100
C -0.662 0.174 -1.318
C -0.522 0.594 2.555
H -1.015 -1.970 0.292
H 1.605 0.134 0.439
H -0.765 1.657 2.607
H 0.540 -1.740 -2.846
C -0.429 0.775 0.069
C 1.083 1.030 0.099
C 2.391 -1.447 -1.925
C -2.553 0.085 1.222
H 1.140 2.341 -1.613
H -2.958 -0.320 0.298
C 1.446 1.324 -1.361
H 3.080 -0.792 -1.408
H 0.467 -1.608 1.188
C -1.028 -0.017 1.248
O -1.670 -0.360 -1.715
H 0.310 0.714 -3.145
H 1.354 1.846 0.766
H -2.869 1.126 1.309
H -2.977 -0.466 2.063
C -0.618 -1.488 1.186
H -0.932 1.752 0.037
C 1.195 -1.038 -2.343
H -0.995 0.099 3.405
H 2.512 1.247 -1.562
H 0.557 0.485 2.663
H -1.011 -2.016 2.055
C 0.607 0.337 -2.165

Structure: C=C[C@@H]1CC[C@H](C(C)(C)C)C1=O

22
C10H8N2OS
C -1.423 1.066 -0.772
S 2.050 -2.761 2.860
C -0.249 2.128 1.065
C -0.388 0.127 -0.859
C -2.746 0.254 -2.737
C 0.780 1.203 0.971
H 3.966 -3.874 1.764
H -2.137 2.786 0.287
H -3.370 1.746 -1.421
O 1.720 -0.702 -0.186
H -0.200 2.907 1.812
H -0.406 -0.669 -1.589
C -2.585 1.041 -1.669
C -1.340 2.058 0.205
N 3.076 -2.372 0.595
H 1.633 1.237 1.632
N 1.350 -1.586 1.942
C 3.207 -3.116 1.659
H -1.997 -0.460 -3.048
C 2.018 -1.536 0.816
H -3.644 0.316 -3.333
C 0.684 0.209 0.005

Structure: C=Cc1cccc(Oc2ncsn2)c1

20
C10H7ClO2
C 3.189 -0.834 -1.447
Cl 4.733 -0.847 -2.136
C 2.366 -1.852 -1.107
H 2.572 -2.899 -1.228
H -1.869 -1.032 0.813
H -2.787 0.616 2.225
H -3.501 0.649 0.617
H -3.532 2.115 1.623
C -0.927 -0.704 0.400
C -0.654 0.673 0.311
H 0.760 2.185 -0.283
C 0.555 1.127 -0.218
H -0.245 -2.710 0.042
C -1.634 1.702 0.773
C 1.196 -1.216 -0.565
O 2.675 0.396 -1.184
O -1.372 2.885 0.687
C -0.018 -1.656 -0.033
C 1.441 0.160 -0.638
C -2.950 1.242 1.347

Structure: CC(=O)c1ccc2cc(Cl)oc2c1

41
C17H19N3O2
H 0.804 2.269 -1.359
H -2.285 0.087 -4.109
C -2.014 3.505 0.056
O -3.090 1.163 -1.047
H 1.387 -4.726 0.953
C 0.353 -0.943 1.619
H -0.203 -0.198 3.420
H -2.094 5.206 1.359
H -0.807 1.012 -4.389
N -0.925 0.418 -1.614
H 0.730 -1.583 3.493
C 0.865 -2.352 -0.317
H -3.077 3.322 0.093
H -2.976 0.764 -0.179
H 3.243 -5.746 2.275
C -0.364 -0.276 -0.549
N 0.530 -0.735 2.989
C 0.722 3.982 -0.069
C 0.930 -2.105 1.041
H -0.705 0.885 1.264
C -0.301 -0.016 0.822
N -0.019 -1.439 -2.489
C 0.200 -1.417 -1.118
C -1.196 0.040 -4.086
H 0.342 5.630 1.254
C 2.757 -4.834 2.618
C 2.141 -4.108 1.449
H 3.501 -4.206 3.104
O 1.532 -2.929 1.952
C -0.090 4.806 0.704
H -0.861 -0.709 -4.797
H -1.995 1.893 -2.535
C -0.701 -0.355 -2.740
C 0.168 2.921 -0.775
C -1.817 1.544 -1.519
H 2.900 -3.839 0.710
H 1.786 4.161 -0.118
C -1.457 4.566 0.765
H 1.995 -5.099 3.348
C -1.203 2.674 -0.712
H 1.296 -3.234 -0.765

Structure: CCOc1cc2nc(C)n([C@@H](O)c3ccccc3)c2cc1N